Geometry, computed (gas phase, Å, at the energy minimum)

COC/C(=C/OC(C)=O)C1CC1, C9H14O3

26
COC/C(=C/OC(C)=O)C1CC1 C9H14O3
C 1.6918 -1.7686 2.2318
O 1.6773 -0.4247 2.6632
C 0.4466 0.2165 2.3880
C 0.1876 0.3722 0.9126
C -0.9509 -0.1322 0.4359
O -1.2782 -0.0198 -0.9054
C -2.4857 -0.5175 -1.2904
C -2.6417 -0.4019 -2.7752
O -3.2827 -0.9962 -0.5326
C 1.2474 1.0802 0.1573
C 1.6206 0.7293 -1.2639
C 0.9465 2.0346 -0.9750
H 1.5994 -1.8446 1.1454
H 0.8770 -2.3366 2.6923
H 2.6431 -2.1898 2.5429
H 0.5268 1.1975 2.8568
H -0.3800 -0.3271 2.8589
H -1.6819 -0.6463 1.0395
H -2.0616 -1.1945 -3.2464
H -3.6865 -0.5195 -3.0386
H -2.2559 0.5504 -3.1289
H 2.0824 1.3578 0.7849
H 1.0365 -0.0331 -1.7537
H 2.6720 0.7400 -1.5072
H -0.0856 2.1362 -1.2693
H 1.5357 2.9373 -1.0228

Rotational constants (GHz): 1.319, 0.566, 0.447

Cc1ccnc(N(CO)Cc2ncns2)c1, C10H12N4OS

28
Cc1ccnc(N(CO)Cc2ncns2)c1 C10H12N4OS
C 1.3755 2.0801 3.0740
C 1.0764 0.8592 2.2553
C 0.8286 -0.3736 2.8702
C 0.5330 -1.4593 2.0718
N 0.4910 -1.4173 0.7340
C 0.7593 -0.2511 0.1468
N 0.7688 -0.2594 -1.2424
C 0.8309 0.9823 -1.9736
O -0.2805 1.8254 -1.8102
C 0.1804 -1.4046 -1.9007
C -1.3217 -1.4432 -1.7904
N -2.0962 -0.4256 -2.0957
C -3.3954 -0.7932 -1.9084
N -3.6740 -2.0060 -1.4916
S -2.2376 -2.7847 -1.2827
C 1.0297 0.9210 0.8752
H 1.3408 2.9803 2.4644
H 0.6596 2.1844 3.8880
H 2.3687 2.0069 3.5177
H 0.8413 -0.4725 3.9463
H 0.3077 -2.4212 2.5146
H 1.6964 1.5515 -1.6413
H 0.9772 0.7166 -3.0225
H -1.0653 1.2980 -2.0249
H 0.5965 -2.3179 -1.4852
H 0.4402 -1.3519 -2.9577
H -4.1911 -0.0910 -2.1034
H 1.1596 1.8667 0.3725

Rotational constants (GHz): 0.802, 0.333, 0.283

CC(=O)CC(=O)/C=C\[C@H](O)c1ccc(Cl)cc1, C13H13ClO3

30
CC(=O)CC(=O)/C=C\[C@H](O)c1ccc(Cl)cc1 C13H13ClO3
C -3.7269 3.5944 0.4186
C -3.1282 2.9590 -0.8034
O -2.6070 3.5902 -1.6930
C -3.1682 1.4330 -0.8515
C -1.9307 0.9166 -0.1424
O -1.9992 0.5277 1.0133
C -0.6722 0.9767 -0.9080
C 0.4259 0.2672 -0.6063
C 0.5534 -0.7034 0.5525
O 0.6314 -0.0102 1.7813
C 1.7753 -1.5720 0.3917
C 2.8401 -1.5014 1.2827
C 3.9661 -2.2993 1.1016
C 4.0175 -3.1686 0.0228
Cl 5.4152 -4.1665 -0.2066
C 2.9638 -3.2562 -0.8783
C 1.8473 -2.4543 -0.6857
H -3.4866 4.6519 0.4474
H -4.8094 3.4622 0.3932
H -3.3645 3.0906 1.3150
H -4.0408 1.0492 -0.3288
H -3.1635 1.1282 -1.8954
H -0.6723 1.6325 -1.7695
H 1.2993 0.3896 -1.2360
H -0.3313 -1.3502 0.5523
H -0.2539 0.3522 1.9123
H 2.7821 -0.8240 2.1209
H 4.7961 -2.2485 1.7907
H 3.0203 -3.9438 -1.7090
H 1.0208 -2.5231 -1.3825

Rotational constants (GHz): 1.602, 0.130, 0.126

O=S(=O)(Nc1ccco1)c1ccccc1, C10H9NO3S

24
O=S(=O)(Nc1ccco1)c1ccccc1 C10H9NO3S
O 1.4407 2.3678 0.3590
S 1.4708 1.1561 1.1035
O 2.1244 1.0466 2.3647
N 2.2277 0.0295 0.1447
C 1.6955 -0.2451 -1.1125
C 1.6727 0.4690 -2.2629
C 0.8969 -0.3076 -3.1832
C 0.5272 -1.4296 -2.5205
O 0.9941 -1.4062 -1.2406
C -0.1837 0.5801 1.2626
C -0.5195 -0.2328 2.3407
C -1.8129 -0.7315 2.4300
C -2.7482 -0.4238 1.4466
C -2.4003 0.3926 0.3749
C -1.1124 0.9049 0.2779
H 2.5195 -0.7775 0.6787
H 2.1449 1.4217 -2.4178
H 0.6636 -0.0678 -4.2049
H -0.0237 -2.3073 -2.8011
H 0.2212 -0.4507 3.0964
H -2.0901 -1.3572 3.2660
H -3.7523 -0.8170 1.5186
H -3.1315 0.6345 -0.3827
H -0.8246 1.5516 -0.5382

Rotational constants (GHz): 0.758, 0.544, 0.388

CC(=O)c1ccc(C(=O)O)nc1, C8H7NO3

19
CC(=O)c1ccc(C(=O)O)nc1 C8H7NO3
C 0.6239 -3.0034 -1.0227
C 1.3020 -1.6606 -1.0603
O 2.3863 -1.5088 -1.5808
C 0.6091 -0.4902 -0.4323
C 1.2250 0.7614 -0.4633
C 0.5862 1.8401 0.1209
C -0.6510 1.6193 0.7158
C -1.3938 2.7527 1.3704
O -0.9607 3.8707 1.4199
O -2.5710 2.3991 1.8874
N -1.2580 0.4320 0.7544
C -0.6330 -0.6014 0.1882
H -0.3435 -2.9562 -1.5229
H 0.4479 -3.3131 0.0073
H 1.2578 -3.7299 -1.5195
H 2.1884 0.8565 -0.9428
H 1.0070 2.8336 0.1325
H -2.6719 1.4477 1.7103
H -1.1508 -1.5493 0.2374

Rotational constants (GHz): 2.839, 0.484, 0.414

C=CCC(=O)/N=C/CC, C7H11NO

20
C=CCC(=O)/N=C/CC C7H11NO
C -2.8735 2.8447 0.3063
C -1.6256 2.6976 -0.1330
C -1.0652 1.3972 -0.6070
C 0.2565 1.0509 0.0362
O 0.9376 1.8366 0.6509
N 0.6668 -0.2775 -0.2313
C 1.1145 -0.9351 0.7622
C 1.6410 -2.3248 0.6316
C 1.6263 -2.8674 -0.7853
H -3.2425 3.8051 0.6343
H -3.5580 2.0075 0.3493
H -0.9543 3.5460 -0.1544
H -0.8715 1.4212 -1.6840
H -1.7631 0.5743 -0.4467
H 1.1304 -0.4869 1.7596
H 1.0617 -2.9633 1.3046
H 2.6549 -2.3225 1.0424
H 2.0205 -3.8812 -0.8083
H 2.2288 -2.2450 -1.4431
H 0.6145 -2.8778 -1.1844

Rotational constants (GHz): 4.280, 0.662, 0.622